**Bond dissociation enthalpies of CC(OCN)c1ncc(C=O)o1, calculated (isolated molecules, 298.15 K, from a machine-learned potential, ±2 kJ/mol)**

bond: radicals formed; bond dissociation enthalpy (kJ/mol)
C-O: C[CH]c1ncc(C=O)o1 + NC[O]; 295
C-C: methyl radical, [CH3] + NCO[CH]c1ncc(C=O)o1; 306
C-H: C[C](OCN)c1ncc(C=O)o1 + hydrogen atom, [H]; 344
C-O: CC([O])c1ncc(C=O)o1 + [CH2]N; 361
C-N: [CH2]OC(C)c1ncc(C=O)o1 + amino radical, [NH2]; 371
C-H: CC(OCN)c1ncc([C]=O)o1 + hydrogen atom, [H]; 380
C-H: CC(O[CH]N)c1ncc(C=O)o1 + hydrogen atom, [H]; 403
N-H: CC(OC[NH])c1ncc(C=O)o1 + hydrogen atom, [H]; 427
C-H: [CH2]C(OCN)c1ncc(C=O)o1 + hydrogen atom, [H]; 434
C-C: CC(OCN)c1nc[c]o1 + formyl radical, [CH]=O; 444
C-C: C[CH]OCN + O=Cc1cn[c]o1; 450
C-H: CC(OCN)c1n[c]c(C=O)o1 + hydrogen atom, [H]; 497